Computed electron affinities of radicals (gas phase, 298.15 K, ±2 kJ/mol):

radical	anion	electron affinity (kJ/mol)
O=C(O)C1CCCC(C2CC2)[N]1	O=C(O)C1CCCC(C2CC2)[N-]1	200
[O]C(=O)C1CCCC(CO)N1	O=C([O-])C1CCCC(CO)N1	367
[O]CC1CCCC(C(=O)O)N1	O=C(O)C1CCCC(C[O-])N1	259
O=C(O)C1CCCC(CO)[N]1	O=C(O)C1CCCC(CO)[N-]1	228